Conformers (calculated, isolated molecules, atoms numbered as in the SMILES, hydrogens last, ±0.1 kcal/mol)

**O[C@H](c1cnnnc1)c1ccnnc1F**

conformer,shape,relative energy (kcal/mol)
1,H16-O1-C2-C3 -62°; O1-C2-C3-C4 -42°; O1-C2-C9-C10 12°,0.00
2,H16-O1-C2-C3 -180°; O1-C2-C3-C4 -8°; O1-C2-C9-C10 -119°,2.22

**O[C@H](c1cnsc1)[C@H]1CCCC[C@@H]2CCC[C@H]21**

conformer,shape,relative energy (kcal/mol)
1,H18-O1-C2-C3 -57°; O1-C2-C3-C4 -39°; O1-C2-C8-C9 58°,0.00
2,H18-O1-C2-C3 -52°; O1-C2-C3-C4 -53°; O1-C2-C8-C9 176°,0.87
3,H18-O1-C2-C3 -52°; O1-C2-C3-C4 133°; O1-C2-C8-C9 177°,1.03
4,H18-O1-C2-C3 -72°; O1-C2-C3-C4 179°; O1-C2-C8-C9 -79°,1.14
5,H18-O1-C2-C3 -48°; O1-C2-C3-C4 -59°; O1-C2-C8-C9 172°,2.03

**O[C@H](c1cnsc1)[C@H]1CCCC[C@@H]2CCC[C@@H]21**

conformer,shape,relative energy (kcal/mol)
1,H18-O1-C2-C3 -57°; O1-C2-C3-C4 151°; O1-C2-C8-C9 62°,0.00
2,H18-O1-C2-C3 -56°; O1-C2-C3-C4 -37°; O1-C2-C8-C9 61°,0.30
3,H18-O1-C2-C3 -180°; O1-C2-C3-C4 -30°; O1-C2-C8-C9 61°,0.92
4,H18-O1-C2-C3 -50°; O1-C2-C3-C4 -56°; O1-C2-C8-C9 -175°,1.99
5,H18-O1-C2-C3 83°; O1-C2-C3-C4 -29°; O1-C2-C8-C9 69°,2.07

**O[C@H](c1cnsc1)c1c2c(cc3c1CCN3)CCCC2**

conformer,shape,relative energy (kcal/mol)
1,H21-O1-C2-C3 176°; O1-C2-C3-C4 -164°; O1-C2-C8-C9 -134°,0.00
2,H21-O1-C2-C3 175°; O1-C2-C3-C4 -167°; O1-C2-C8-C9 63°,0.35
3,H21-O1-C2-C3 176°; O1-C2-C3-C4 29°; O1-C2-C8-C9 -123°,0.46
4,H21-O1-C2-C3 172°; O1-C2-C3-C4 18°; O1-C2-C8-C9 62°,0.87
5,H21-O1-C2-C3 43°; O1-C2-C3-C4 55°; O1-C2-C8-C9 -152°,1.52

**O[C@H](c1conn1)[C@H]1Cc2nncnc2CS1**

conformer,shape,relative energy (kcal/mol)
1,H18-O1-C2-C3 72°; O1-C2-C3-C4 11°; O1-C2-C8-C9 -67°,0.00
2,H18-O1-C2-C3 -179°; O1-C2-C3-C4 -17°; O1-C2-C8-C9 -179°,1.24
3,H18-O1-C2-C3 167°; O1-C2-C3-C4 -19°; O1-C2-C8-C9 175°,1.36
4,H18-O1-C2-C3 80°; O1-C2-C3-C4 7°; O1-C2-C8-C9 -61°,1.51
5,H18-O1-C2-C3 64°; O1-C2-C3-C4 109°; O1-C2-C8-C9 -174°,2.80

**O[C@H](c1conn1)[C@@H]1Cc2nncnc2CS1**

conformer,shape,relative energy (kcal/mol)
1,H18-O1-C2-C3 -177°; O1-C2-C3-C4 4°; O1-C2-C8-C9 63°,0.00
2,H18-O1-C2-C3 41°; O1-C2-C3-C4 135°; O1-C2-C8-C9 -55°,1.70
3,H18-O1-C2-C3 46°; O1-C2-C3-C4 123°; O1-C2-C8-C9 -53°,1.70
4,H18-O1-C2-C3 84°; O1-C2-C3-C4 -6°; O1-C2-C8-C9 -168°,1.71